**Bond lengths and angles, computed (isolated molecules, atoms numbered as in the SMILES, hydrogens last)**

S/C=C\c1ccco1

| bond | length (Å) |
| --- | --- |
| S1-C2 | 1.743 |
| C2=C3 | 1.345 |
| C3-C4 | 1.440 |
| C4:C5 | 1.365 |
| C5:C6 | 1.427 |
| C6:C7 | 1.354 |
| C7:O8 | 1.362 |
| O8:C4 | 1.368 |

| angle | value (degrees) |
| --- | --- |
| S1-C2-C3 | 131.5 |
| C2-C3-C4 | 130.3 |
| C3-C4-C5 | 130.1 |
| C3-C4-O8 | 120.5 |
| C5-C4-O8 | 109.4 |
| C4-C5-C6 | 106.8 |
| C5-C6-C7 | 106.1 |
| C6-C7-O8 | 110.6 |
| C7-O8-C4 | 107.1 |

[SiH3]/C=C/S

| bond | length (Å) |
| --- | --- |
| Si1-C2 | 1.850 |
| C2=C3 | 1.340 |
| C3-S4 | 1.750 |

| angle | value (degrees) |
| --- | --- |
| Si1-C2-C3 | 121.4 |
| C2-C3-S4 | 127.9 |

[SiH3]/C=C\S

| bond | length (Å) |
| --- | --- |
| Si1-C2 | 1.854 |
| C2=C3 | 1.342 |
| C3-S4 | 1.748 |

| angle | value (degrees) |
| --- | --- |
| Si1-C2-C3 | 126.7 |
| C2-C3-S4 | 128.9 |

CC(=O)C/C=C/[N+](=O)[O-]

| bond | length (Å) |
| --- | --- |
| C1-C2 | 1.504 |
| C2=O3 | 1.208 |
| C2-C4 | 1.522 |
| C4-C5 | 1.489 |
| C5=C6 | 1.326 |
| C6-N7 | 1.456 |
| N7=O8 | 1.226 |
| N7-O9 | 1.220 |

| angle | value (degrees) |
| --- | --- |
| C1-C2-O3 | 122.7 |
| C1-C2-C4 | 115.7 |
| O3-C2-C4 | 121.5 |
| C2-C4-C5 | 112.8 |
| C4-C5-C6 | 122.5 |
| C5-C6-N7 | 120.8 |
| C6-N7-O8 | 115.6 |
| C6-N7-O9 | 119.2 |
| O8-N7-O9 | 125.2 |

Cc1ccc(/C=C\[N+](=O)[O-])cc1

| bond | length (Å) |
| --- | --- |
| C1-C2 | 1.501 |
| C2:C3 | 1.392 |
| C3:C4 | 1.389 |
| C4:C5 | 1.396 |
| C5-C6 | 1.465 |
| C6=C7 | 1.336 |
| C7-N8 | 1.453 |
| N8=O9 | 1.226 |
| N8-O10 | 1.222 |
| C5:C11 | 1.398 |
| C11:C12 | 1.385 |
| C12:C2 | 1.397 |

| angle | value (degrees) |
| --- | --- |
| C1-C2-C3 | 121.2 |
| C1-C2-C12 | 120.6 |
| C3-C2-C12 | 118.2 |
| C2-C3-C4 | 120.7 |
| C3-C4-C5 | 121.0 |
| C4-C5-C6 | 117.5 |
| C4-C5-C11 | 118.4 |
| C6-C5-C11 | 124.1 |
| C5-C6-C7 | 132.8 |
| C6-C7-N8 | 126.1 |
| C7-N8-O9 | 115.4 |
| C7-N8-O10 | 119.5 |
| O9-N8-O10 | 125.0 |
| C5-C11-C12 | 120.3 |

N#Cc1ccc(/C=C/[N+](=O)[O-])cc1

| bond | length (Å) |
| --- | --- |
| N1#C2 | 1.158 |
| C2-C3 | 1.434 |
| C3:C4 | 1.394 |
| C4:C5 | 1.387 |
| C5:C6 | 1.397 |
| C6-C7 | 1.461 |
| C7=C8 | 1.332 |
| C8-N9 | 1.454 |
| N9=O10 | 1.225 |
| N9-O11 | 1.222 |
| C6:C12 | 1.401 |
| C12:C13 | 1.383 |
| C13:C3 | 1.399 |

| angle | value (degrees) |
| --- | --- |
| N1-C2-C3 | 180.0 |
| C2-C3-C4 | 120.0 |
| C2-C3-C13 | 119.8 |
| C4-C3-C13 | 120.2 |
| C3-C4-C5 | 119.5 |
| C4-C5-C6 | 121.0 |
| C5-C6-C7 | 118.3 |
| C5-C6-C12 | 118.9 |
| C7-C6-C12 | 122.9 |
| C6-C7-C8 | 125.5 |
| C7-C8-N9 | 120.1 |
| C8-N9-O10 | 115.5 |
| C8-N9-O11 | 119.3 |
| O10-N9-O11 | 125.2 |